**Reaction enthalpies from bond strengths (calculated, isolated molecules, 298.15 K, bond dissociation enthalpies in kcal/mol, machine-learned potential, ±0.6 kcal/mol)**

NCN1CC(C2CC2)CC1=O + hydrogen peroxide, OO → O=C1CC(C2CC2)CN1CO + hydroxylamine, NO
Broken: C-N in NCN1CC(C2CC2)CC1=O 81.2, O-O in hydrogen peroxide, OO 50.1
Formed: C-O in O=C1CC(C2CC2)CN1CO 91.2, N-O in hydroxylamine, NO 63.6
ΔH = 131.3 - 154.8 = -23.5 kcal/mol